**Conformers, computed (isolated molecules, atoms numbered as in the SMILES, hydrogens last, ±0.004 eV)**

**OCC[C@H]1C[C@@H]2CCSC[C@]23SCC[C@H]3C1**

{"conformer": "1", "shape": "H17-O1-C2-C3 -178°; O1-C2-C3-C4 -59°; C2-C3-C4-C5 178°", "delta_e_ev": 0.000}
{"conformer": "2", "shape": "H17-O1-C2-C3 -63°; O1-C2-C3-C4 -58°; C2-C3-C4-C5 178°", "delta_e_ev": 0.007}
{"conformer": "3", "shape": "H17-O1-C2-C3 65°; O1-C2-C3-C4 -64°; C2-C3-C4-C5 178°", "delta_e_ev": 0.014}
{"conformer": "4", "shape": "H17-O1-C2-C3 -68°; O1-C2-C3-C4 65°; C2-C3-C4-C5 70°", "delta_e_ev": 0.022}
{"conformer": "5", "shape": "H17-O1-C2-C3 58°; O1-C2-C3-C4 179°; C2-C3-C4-C5 176°", "delta_e_ev": 0.033}

**OCC[C@H]1C[C@@H]2CCSC[C@]23SCC[C@@H]3C1**

{"conformer": "1", "shape": "H17-O1-C2-C3 178°; O1-C2-C3-C4 56°; C2-C3-C4-C5 56°; C3 on C4 axial; C7 on C6 equatorial; C10 on C11 equatorial; S12 on C11 axial; C14 on C15 equatorial; C5 on C6 equatorial; S12 on C11 axial; C15 on C11 equatorial", "delta_e_ev": 0.000}
{"conformer": "2", "shape": "H17-O1-C2-C3 -65°; O1-C2-C3-C4 59°; C2-C3-C4-C5 56°; C3 on C4 axial; C7 on C6 equatorial; C10 on C11 equatorial; S12 on C11 axial; C14 on C15 equatorial; C5 on C6 equatorial; S12 on C11 axial; C15 on C11 equatorial", "delta_e_ev": 0.012}
{"conformer": "3", "shape": "H17-O1-C2-C3 63°; O1-C2-C3-C4 54°; C2-C3-C4-C5 56°; C3 on C4 axial; C7 on C6 equatorial; C10 on C11 equatorial; S12 on C11 axial; C14 on C15 equatorial; C5 on C6 equatorial; S12 on C11 axial; C15 on C11 equatorial", "delta_e_ev": 0.012}
{"conformer": "4", "shape": "H17-O1-C2-C3 -179°; O1-C2-C3-C4 -178°; C2-C3-C4-C5 167°; C3 on C4 axial; C7 on C6 equatorial; C10 on C11 equatorial; S12 on C11 axial; C14 on C15 equatorial; C5 on C6 equatorial; S12 on C11 axial; C15 on C11 equatorial", "delta_e_ev": 0.022}
{"conformer": "5", "shape": "H17-O1-C2-C3 -63°; O1-C2-C3-C4 -55°; C2-C3-C4-C5 170°", "delta_e_ev": 0.101}

**OCC[C@H]1C[C@@H]2CCSC[C@@]23SCC[C@H]3C1**

{"conformer": "1", "shape": "H17-O1-C2-C3 -178°; O1-C2-C3-C4 -57°; C2-C3-C4-C5 179°; C3 on C4 equatorial; C7 on C6 axial; C10 on C11 equatorial; S12 on C11 axial; C14 on C15 equatorial; C5 on C6 equatorial; S12 on C11 equatorial; C15 on C11 axial", "delta_e_ev": 0.000}
{"conformer": "2", "shape": "H17-O1-C2-C3 58°; O1-C2-C3-C4 -177°; C2-C3-C4-C5 175°; C3 on C4 equatorial; C7 on C6 axial; C10 on C11 equatorial; S12 on C11 axial; C14 on C15 equatorial; C5 on C6 equatorial; S12 on C11 equatorial; C15 on C11 axial", "delta_e_ev": 0.031}
{"conformer": "3", "shape": "H17-O1-C2-C3 -178°; O1-C2-C3-C4 -174°; C2-C3-C4-C5 175°; C3 on C4 equatorial; C7 on C6 axial; C10 on C11 equatorial; S12 on C11 axial; C14 on C15 equatorial; C5 on C6 equatorial; S12 on C11 equatorial; C15 on C11 axial", "delta_e_ev": 0.032}
{"conformer": "4", "shape": "H17-O1-C2-C3 62°; O1-C2-C3-C4 76°; C2-C3-C4-C5 175°; C3 on C4 equatorial; C7 on C6 axial; C10 on C11 equatorial; S12 on C11 axial; C14 on C15 equatorial; C5 on C6 equatorial; S12 on C11 equatorial; C15 on C11 axial", "delta_e_ev": 0.054}
{"conformer": "5", "shape": "H17-O1-C2-C3 -60°; O1-C2-C3-C4 -177°; C2-C3-C4-C5 -60°; C3 on C4 equatorial; C7 on C6 axial; C10 on C11 equatorial; S12 on C11 axial; C14 on C15 equatorial; C5 on C6 equatorial; S12 on C11 equatorial; C15 on C11 axial", "delta_e_ev": 0.077}